Conformers (calculated, gas phase, atoms numbered as in the SMILES, hydrogens last, machine-learned potential, ±0.004 eV)

O=C[C@H]1N[C@H]1S:

conformer,shape,relative energy (eV)
1,O1-C2-C3-N4 -15°; N4-C5-S6-H11 45°,0.000
2,O1-C2-C3-N4 -5°; N4-C5-S6-H11 -85°,0.046
3,O1-C2-C3-N4 148°; N4-C5-S6-H11 -81°,0.059
4,O1-C2-C3-N4 -7°; N4-C5-S6-H11 174°,0.088
5,O1-C2-C3-N4 157°; N4-C5-S6-H11 -74°,0.088

O=C[C@H]1N[C@@H]1S:

conformer,shape,relative energy (eV)
1,O1-C2-C3-N4 -15°; N4-C5-S6-H11 -163°,0.000
2,O1-C2-C3-N4 -15°; N4-C5-S6-H11 -18°,0.004
3,O1-C2-C3-N4 155°; N4-C5-S6-H11 83°,0.011
4,O1-C2-C3-N4 156°; N4-C5-S6-H11 -137°,0.071

O=C[C@H]1N[C@H]1[SiH3]:

conformer,shape,relative energy (eV)
1,O1-C2-C3-N4 -25°,0.000
2,O1-C2-C3-N4 157°,0.070
3,O1-C2-C3-N4 147°,0.078

O=C[C@H]1N[C@@H]1[SiH3]:

conformer,shape,relative energy (eV)
1,O1-C2-C3-N4 -15°,0.000
2,O1-C2-C3-N4 156°,0.035

O=C[C@H]1N[C@H]1c1ccncc1:

conformer,shape,relative energy (eV)
1,O1-C2-C3-N4 155°; N4-C5-C6-C7 -9°,0.000
2,O1-C2-C3-N4 -5°; N4-C5-C6-C7 -174°,0.012
3,O1-C2-C3-N4 148°; N4-C5-C6-C7 -29°,0.085

O=[N+]([O-])[C@H]1N[C@H]1Br:

conformer,shape,relative energy (eV)
1,O1-N2-C4-N5 178°,0.000
2,O1-N2-C4-N5 -6°,0.127